Relaxed molecules, computed positions (Å). Atoms in the order of the SMILES, hydrogens last

N#C[C@H]1CC[C@@H]1C(=O)O

Positions:
N1 0.301 0.429 -3.396
C2 0.338 0.024 -2.312
C3 0.404 -0.433 -0.934
C4 1.711 -0.179 -0.141
C5 0.840 0.148 1.091
C6 -0.354 0.392 0.127
C7 -1.679 -0.145 0.571
O8 -2.057 -1.275 0.405
O9 -2.395 0.780 1.235
H10 0.092 -1.474 -0.871
H11 2.408 -1.007 -0.069
H12 2.225 0.703 -0.514
H13 0.667 -0.734 1.705
H14 1.138 0.980 1.720
H15 -0.433 1.442 -0.144
H16 -3.207 0.345 1.526

N=C(CCC(=O)O)OCC1CC1

Positions:
N1 -1.135 -0.267 1.628
C2 -0.471 -0.760 0.665
C3 0.197 -2.106 0.590
C4 1.647 -2.027 1.056
C5 1.754 -1.859 2.548
O6 0.882 -2.086 3.345
O7 2.982 -1.444 2.915
O8 -0.237 -0.057 -0.460
C9 -0.746 1.284 -0.470
C10 -0.436 1.883 -1.800
C11 -1.363 1.613 -2.946
C12 -1.341 2.971 -2.302
H13 -1.174 -0.938 2.389
H14 -0.346 -2.815 1.212
H15 0.170 -2.448 -0.442
H16 2.180 -1.213 0.568
H17 2.181 -2.945 0.807
H18 2.973 -1.388 3.879
H19 -0.288 1.837 0.351
H20 -1.822 1.259 -0.290
H21 0.616 1.977 -2.033
H22 -0.936 1.514 -3.932
H23 -2.215 0.978 -2.751
H24 -0.894 3.787 -2.848
H25 -2.180 3.247 -1.681

C=CCOC(=O)/C=C/C1CCC1

Positions:
C1 0.838 -5.691 -0.304
C2 0.003 -4.689 -0.571
C3 0.441 -3.408 -1.188
O4 0.012 -2.341 -0.322
C5 0.290 -1.106 -0.781
O6 0.856 -0.899 -1.827
C7 -0.190 -0.078 0.164
C8 -0.015 1.219 -0.100
C9 -0.456 2.333 0.770
C10 -1.287 3.477 0.131
C11 -0.519 4.477 1.019
C12 0.586 3.411 1.167
H13 1.897 -5.604 -0.506
H14 0.485 -6.622 0.114
H15 -1.055 -4.785 -0.358
H16 1.524 -3.367 -1.305
H17 -0.011 -3.255 -2.169
H18 -0.682 -0.422 1.064
H19 0.491 1.483 -1.025
H20 -0.960 1.952 1.659
H21 -2.370 3.420 0.221
H22 -1.020 3.597 -0.919
H23 -1.035 4.645 1.963
H24 -0.246 5.436 0.587
H25 1.340 3.514 0.386
H26 1.081 3.299 2.129